**Calculated electron affinities of radicals (gas phase, 298.15 K, from a machine-learned potential, ±0.5 kcal/mol)**

radical	anion	electron affinity (kcal/mol)
CC#C[CH]C(=O)OCCO	CC#C[CH-]C(=O)OCCO	50.9
CC#CCC(=O)OCC[O]	CC#CCC(=O)OCC[O-]	50.4
CC#CCOC(=O)[CH]OC	CC#CCOC(=O)[CH-]OC	33.0
CC#CCOC(=O)[CH][SiH3]	CC#CCOC(=O)[CH-][SiH3]	55.6
CC#CCOC(=O)[CH]c1ccc(OC)cc1	CC#CCOC(=O)[CH-]c1ccc(OC)cc1	43.1
[CH2]C(=O)CC(=O)OCC#N	[CH2-]C(=O)CC(=O)OCC#N	56.5
CC(=O)[CH]C(=O)OCC#N	CC(=O)[CH-]C(=O)OCC#N	75.3
CC(=O)CC(=O)O[CH]C#N	CC(=O)CC(=O)O[CH-]C#N	47.2
CC(=O)[CH]C(=O)OCC(=O)O	CC(=O)[CH-]C(=O)OCC(=O)O	80.5
CC(=O)CC(=O)O[CH]C(=O)O	CC(=O)CC(=O)O[CH-]C(=O)O	51.3
CC(=O)CC(=O)OCC([O])=O	CC(=O)CC(=O)OCC(=O)[O-]	96.3
[CH2]C(=O)CC(=O)OCC(N)=O	[CH2-]C(=O)CC(=O)OCC(N)=O	65.8
CC(=O)[CH]C(=O)OCC(N)=O	CC(=O)[CH-]C(=O)OCC(N)=O	76.7
CC(=O)CC(=O)O[CH]C(N)=O	CC(=O)CC(=O)O[CH-]C(N)=O	44.3
CC(=O)CC(=O)OCC([NH])=O	CC(=O)CC(=O)OCC([NH-])=O	79.7
[CH2]C(=O)CC(=O)OCC1CC1	[CH2-]C(=O)CC(=O)OCC1CC1	49.8
CC(=O)[CH]C(=O)OCC1CC1	CC(=O)[CH-]C(=O)OCC1CC1	64.3
[CH2]C(=O)CC(=O)OCCN	[CH2-]C(=O)CC(=O)OCCN	56.2
CC(=O)[CH]C(=O)OCCN	CC(=O)[CH-]C(=O)OCCN	66.6
CC(=O)CC(=O)OCC[NH]	CC(=O)CC(=O)OCC[NH-]	28.8
[CH2]C(=O)CC(=O)OCNC(C)=O	[CH2-]C(=O)CC(=O)OCNC(C)=O	62.1
CC(=O)[CH]C(=O)OCNC(C)=O	CC(=O)[CH-]C(=O)OCNC(C)=O	75.3
CC(=O)CC(=O)OC[N]C(C)=O	CC(=O)CC(=O)OC[N-]C(C)=O	79.0
[CH2]C(=O)NCOC(=O)CC(C)=O	[CH2-]C(=O)NCOC(=O)CC(C)=O	48.7
[CH2]C(=O)CC(=O)OCO	[CH2-]C(=O)CC(=O)OCO	52.5
CC(=O)[CH]C(=O)OCO	CC(=O)[CH-]C(=O)OCO	70.7
[CH2]C(=O)CC(=O)OCOC(C)=O	[CH2-]C(=O)CC(=O)OCOC(C)=O	51.8
CC(=O)[CH]C(=O)OCOC(C)=O	CC(=O)[CH-]C(=O)OCOC(C)=O	70.7
[CH2]C(=O)OCOC(=O)CC(C)=O	[CH2-]C(=O)OCOC(=O)CC(C)=O	53.3